# Enthalpies of homolysis, computed (isolated molecules, 298.15 K, some bonds left out, ±1.9 kJ/mol)

## CN(C)c1nncs1

bond,radicals formed,enthalpy of homolysis (kJ/mol)
C-N,[CH3] (methyl radical) + C[N]c1nncs1,307
C-N,C[N]C + [c]1nncs1,425
C-H,[CH2]N(C)c1nncs1 + [H] (hydrogen atom),383
C-H,CN(C)c1nn[c]s1 + [H] (hydrogen atom),473

## CN(C)c1nnn[nH]1

bond,radicals formed,enthalpy of homolysis (kJ/mol)
C-N,C[N]C + [c]1nnn[nH]1,451
C-H,[CH2]N(C)c1nnn[nH]1 + [H] (hydrogen atom),387
N-H,CN(C)C1=NN=N[N]1 + [H] (hydrogen atom),366